Calculated proton affinities (gas phase, 298.15 K, from a machine-learned potential, ±0.5 kcal/mol):

**SCc1nc(Cl)c[nH]1**

ion formed,atom,proton affinity (kcal/mol)
SCc1[nH]cc(Cl)[nH+]1,N,222.0

**CC(C)(C)N1CCN(C(C)(C)C)CC1**

ion formed,atom,proton affinity (kcal/mol)
CC(C)(C)N1CC[NH+](C(C)(C)C)CC1,N,239.2

**Nc1ccc(C(=O)O)o1**

ion formed,atom,proton affinity (kcal/mol)
Nc1ccc(C(O)=[OH+])o1,O,212.5
[NH3+]c1ccc(C(=O)O)o1,N,196.4

**O=C(c1ccc([N+](=O)[O-])cc1)C1CC1**

ion formed,atom,proton affinity (kcal/mol)
O=[N+]([O-])c1ccc(C(=[OH+])C2CC2)cc1,O,200.6

**CS(=O)(=O)CC(CC=O)c1ccncc1**

ion formed,atom,proton affinity (kcal/mol)
CS(=O)(=O)CC(CC=O)c1cc[nH+]cc1,N,230.3
CS(=O)(=[OH+])CC(CC=O)c1ccncc1,O,205.2
CS(=O)(=O)CC(CC=[OH+])c1ccncc1,O,205.1

**CC(=O)OC=CC(=O)O**

ion formed,atom,proton affinity (kcal/mol)
CC(=O)OC=CC(O)=[OH+],O,200.3
CC(=[OH+])OC=CC(=O)O,O,193.0

**COC(=O)CN=C(CP(C)C)OC**

ion formed,atom,proton affinity (kcal/mol)
COC(=O)CN=C(C[PH+](C)C)OC,P,236.6
COC(=O)C[NH+]=C(CP(C)C)OC,N,235.3

**[SiH3]COCOCC1CC1**

ion formed,atom,proton affinity (kcal/mol)
[SiH3]COC[OH+]CC1CC1,O,201.0
[SiH3]C[OH+]COCC1CC1,O,195.9

**COC1CCCC(c2ccccc2)O1**

ion formed,atom,proton affinity (kcal/mol)
COC1CCCC(c2ccccc2)[OH+]1,O,204.7

**ON=Cc1ncncn1**

ion formed,atom,proton affinity (kcal/mol)
ON=Cc1ncnc[nH+]1,N,210.4
ON=Cc1nc[nH+]cn1,N,207.0
O[NH+]=Cc1ncncn1,N,205.5

**COC(=O)CC(=O)N=[N+]=[N-]**

ion formed,atom,proton affinity (kcal/mol)
COC(=O)CC(=[OH+])N=[N+]=[N-],O,206.9
COC(=[OH+])CC(=O)N=[N+]=[N-],O,206.9

**CSc1nc[nH]c1N(C)CCl**

ion formed,atom,proton affinity (kcal/mol)
CSc1nc[nH]c1[NH+](C)CCl,N,208.6
C[SH+]c1nc[nH]c1N(C)CCl,S,208.6